Reaction thermochemistry (computed, gas phase, 298.15 K, machine-learned potential, ±3 kJ/mol)

reaction,type,heat of reaction (kJ/mol),Gibbs energy of reaction (kJ/mol),log10 K
O=C1CC(F)CN1[N+](=O)[O-] + chlorine (ClCl) = O=C1CC(F)C(Cl)N1[N+](=O)[O-] + hydrogen chloride (Cl),chlorination of a saturated carbon,-118,-115,20.1
O=C1CC(F)CN1[N+](=O)[O-] + chlorine (ClCl) = O=C1C(Cl)C(F)CN1[N+](=O)[O-] + hydrogen chloride (Cl),chlorination of a saturated carbon,-101,-98,17.2
O=C1CC(O)CN1C(F)(F)F = O=C1CC=CN1C(F)(F)F + water (O),loss of water,37,-11,2.0
O=C1CC(O)CN1C(F)(F)F = O=C1CC(=O)N(C(F)(F)F)C1 + hydrogen ([H][H]),loss of hydrogen from the alcohol,69,31,-5.4
O=C1CC(O)CN1C(F)(F)F + chlorine (ClCl) = O=C1CC(O)(Cl)CN1C(F)(F)F + hydrogen chloride (Cl),chlorination of a saturated carbon,-134,-130,22.8
O=C1CC(O)CN1C(F)(F)F = O=C1C=CCN1C(F)(F)F + water (O),loss of water,28,-19,3.3
O=C1CC(O)CN1F + chlorine (ClCl) = O=C1C(Cl)C(O)CN1F + hydrogen chloride (Cl),chlorination of a saturated carbon,-106,-104,18.2
O=C1CC(O)CN1F = O=C1CC(=O)N(F)C1 + hydrogen ([H][H]),loss of hydrogen from the alcohol,70,32,-5.6
O=C1CC(O)CN1F + chlorine (ClCl) = O=C1CC(O)C(Cl)N1F + hydrogen chloride (Cl),chlorination of a saturated carbon,-127,-124,21.8
O=C1CC(O)CN1F = O=C1CC=CN1F + water (O),loss of water,44,-3,0.6